# Effects of one substituent (computed, isolated molecules, 298.15 K, ±0.5 kcal/mol)

## Bond dissociation enthalpy

substituent: molecule, product, bond dissociation enthalpy (kcal/mol)
ethynyl: C#Cc1ncccc1Cl, C#Cc1n[c]ccc1Cl + [H], 108.0
formyl: O=Cc1ncccc1Cl, O=Cc1n[c]ccc1Cl + [H], 108.5
bromo: Clc1cccnc1Br, Clc1cc[c]nc1Br + [H], 109.0
methylsulfonyl: CS(=O)(=O)c1ncccc1Cl, CS(=O)(=O)c1n[c]ccc1Cl + [H], 109.4
nitroamino: O=[N+]([O-])Nc1ncccc1Cl, O=[N+]([O-])Nc1n[c]ccc1Cl + [H], 109.5

## Deprotonation enthalpy

substituent: molecule, product, deprotonation enthalpy (kcal/mol)
cyanomethyl: CC(CCC#N)OC(=O)CS, CC(CCC#N)OC(=O)[CH-]S, 353.1
acetoxy: CC(=O)OCC(C)OC(=O)CS, CC(=O)OCC(C)OC(=O)[CH-]S, 354.1
fluoromethyl: CC(CCF)OC(=O)CS, CC(CCF)OC(=O)[CH-]S, 354.2
carboxy: CC(CC(=O)O)OC(=O)CS, CC(CC(=O)O)OC(=O)[CH-]S, 354.9
H: CC(C)OC(=O)CS, CC(C)OC(=O)[CH-]S, 359.2

## Proton affinity

substituent: molecule, product, proton affinity (kcal/mol)
trifluoromethoxy: CC(=O)OC(F)(F)F, CC(=[OH+])OC(F)(F)F, 178.6
4-pyridyl: CC(=O)c1ccncc1, CC(=[OH+])c1ccncc1, 194.9
methylthio: CSC(C)=O, CSC(C)=[OH+], 199.0
4-fluorophenyl: CC(=O)c1ccc(F)cc1, CC(=[OH+])c1ccc(F)cc1, 203.5
dimethylphosphino: CC(=O)P(C)C, CC(=[OH+])P(C)C, 206.9